## Conformers (calculated, gas phase, atoms numbered as in the SMILES, hydrogens last, ±0.1 kcal/mol)

### CC(C)(C)[C@@H](N)C(=O)OCBr

| conformer | shape | relative energy (kcal/mol) |
| --- | --- | --- |
| 1 | C1-C2-C5-N6 66°; C2-C5-N6-H22 79°; C2-C5-C7-O8 -85°; C5-C7-O9-C10 -179°; C7-O9-C10-Br11 85° | 0.00 |
| 2 | C1-C2-C5-N6 61°; C2-C5-N6-H22 61°; C2-C5-C7-O8 90°; C5-C7-O9-C10 177°; C7-O9-C10-Br11 -84° | 1.76 |
| 3 | C1-C2-C5-N6 68°; C2-C5-N6-H22 79°; C2-C5-C7-O8 -82°; C5-C7-O9-C10 -177°; C7-O9-C10-Br11 -174° | 2.26 |
| 4 | C1-C2-C5-N6 67°; C2-C5-N6-H22 79°; C2-C5-C7-O8 -85°; C5-C7-O9-C10 -176°; C7-O9-C10-Br11 165° | 2.27 |
| 5 | C1-C2-C5-N6 171°; C2-C5-N6-H22 160°; C2-C5-C7-O8 75°; C5-C7-O9-C10 -178°; C7-O9-C10-Br11 85° | 2.98 |

### NC(=O)c1cncc(Br)c1

| conformer | shape | relative energy (kcal/mol) |
| --- | --- | --- |
| 1 | H11-N1-C2-O3 -8°; N1-C2-C4-C5 20° | 0.00 |
| 2 | H11-N1-C2-O3 -9°; N1-C2-C4-C5 -161° | 0.71 |

### C=C[C@@H]1CCC(=O)[C@H](C=C)C1

| conformer | shape | relative energy (kcal/mol) |
| --- | --- | --- |
| 1 | C1-C2-C3-C4 -119°; C6-C8-C9-C10 129° | 0.00 |
| 2 | C1-C2-C3-C4 -119°; C6-C8-C9-C10 -132° | 0.37 |
| 3 | C1-C2-C3-C4 3°; C6-C8-C9-C10 129° | 0.40 |
| 4 | C1-C2-C3-C4 121°; C6-C8-C9-C10 -131° | 0.77 |

### CCN(C)c1ccc(S(N)(=O)=O)c(S(N)(=O)=O)n1

| conformer | shape | relative energy (kcal/mol) |
| --- | --- | --- |
| 1 | C1-C2-N3-C4 82°; C2-N3-C5-C6 175°; C7-C8-S9-N10 107°; C8-S9-N10-H29 81°; C8-C13-S14-N15 -74°; hydrogen bond N10-H···O17 2.02 Å; hydrogen bond N15-H···O11 1.97 Å | 0.00 |
| 2 | C1-C2-N3-C4 81°; C2-N3-C5-C6 172°; C7-C8-S9-N10 -109°; C8-S9-N10-H29 -60°; C8-C13-S14-N15 75°; hydrogen bond N10-H···O16 1.96 Å; hydrogen bond N15-H···O11 2.03 Å | 0.00 |
| 3 | C1-C2-N3-C4 -84°; C2-N3-C5-C6 11°; C7-C8-S9-N10 -104°; C8-S9-N10-H29 -81°; C8-C13-S14-N15 77°; hydrogen bond N10-H···O16 2.04 Å; hydrogen bond N15-H···O11 2.05 Å | 2.11 |
| 4 | C1-C2-N3-C4 86°; C2-N3-C5-C6 178°; C7-C8-S9-N10 -108°; C8-S9-N10-H29 -88°; C8-C13-S14-N15 -150°; hydrogen bond N10-H···O16 2.08 Å | 4.59 |
| 5 | C1-C2-N3-C4 82°; C2-N3-C5-C6 173°; C7-C8-S9-N10 111°; C8-S9-N10-H29 -141°; C8-C13-S14-N15 144°; hydrogen bond N10-H···O16 2.08 Å | 6.40 |

### O=CC1C=CCC=C1

| conformer | shape | relative energy (kcal/mol) |
| --- | --- | --- |
| 1 | O1-C2-C3-C4 -119° | 0.00 |
| 2 | O1-C2-C3-C4 7° | 0.93 |

### N[C@@H]1C[C@H](Cl)CO1

| conformer | shape | relative energy (kcal/mol) |
| --- | --- | --- |
| 1 | H8-N1-C2-C3 60° | 0.00 |
| 2 | H8-N1-C2-C3 178° | 0.41 |
| 3 | H8-N1-C2-C3 -174° | 2.54 |
| 4 | H8-N1-C2-C3 44° | 3.91 |
| 5 | H8-N1-C2-C3 -86° | 4.74 |